Bond dissociation enthalpy by substituent (computed, gas phase, 298.15 K, ±2 kJ/mol)

substituent,molecule,product,bond dissociation enthalpy (kJ/mol)
4-aminophenyl,C=C(C)CCCc1ccc(N)cc1,[CH2]CC(=C)C + [CH2]c1ccc(N)cc1,321.5
carbamoyl,C=C(C)CCCC(N)=O,[CH2]CC(=C)C + [CH2]C(N)=O,364.7
oxiranyl,C=C(C)CCCC1CO1,[CH2]CC(=C)C + [CH2]C1CO1,365.7
ethyl,C=C(C)CCCCC,[CH2]CC(=C)C + [CH2]CC,372.3
H,C=C(C)CCC,[CH2]CC(=C)C + [CH3],374.4
methoxymethyl,C=C(C)CCCCOC,[CH2]CC(=C)C + [CH2]COC,377.3
bromo,C=C(C)CCCBr,[CH2]CC(=C)C + [CH2]Br,378.7
propargyl,C#CCCCCC(=C)C,C#CC[CH2] + [CH2]CC(=C)C,378.8

substituent,molecule,product,bond dissociation enthalpy (kJ/mol)
tert-butyl,CC(C)(C)c1ccc(C#N)[nH]1,CC(C)(C)c1[c]cc(C#N)[nH]1 + [H],500.4
4-pyridyl,N#Cc1ccc(-c2ccncc2)[nH]1,N#Cc1c[c]c(-c2ccncc2)[nH]1 + [H],501.5
4-nitrophenyl,N#Cc1ccc(-c2ccc([N+](=O)[O-])cc2)[nH]1,N#Cc1c[c]c(-c2ccc([N+](=O)[O-])cc2)[nH]1 + [H],501.6
acetyl,CC(=O)c1ccc(C#N)[nH]1,CC(=O)c1[c]cc(C#N)[nH]1 + [H],502.0
H,N#Cc1ccc[nH]1,N#Cc1c[c]c[nH]1 + [H],502.7
dimethylamino,CN(C)c1ccc(C#N)[nH]1,CN(C)c1[c]cc(C#N)[nH]1 + [H],502.7
methoxy,COc1ccc(C#N)[nH]1,COc1[c]cc(C#N)[nH]1 + [H],505.2
bromo,N#Cc1ccc(Br)[nH]1,N#Cc1c[c]c(Br)[nH]1 + [H],507.5